Computed positions (Å) and forces (kcal/mol/Å, ±0.2), a distorted molecule. Atoms in the order of the SMILES, hydrogens last

NC(=O)[C@H]1[C@@H]2C=C[C@@H]21

Energy above the relaxed shape: 16.4 kcal/mol

15
positions, forces
N 0.289 1.118 2.392 4.0 4.9 20.2
C -0.091 0.088 1.637 -47.6 -13.3 -14.1
O -0.732 -0.857 2.098 18.2 7.7 -10.9
C 0.098 0.318 0.138 32.2 -0.8 43.8
C 0.376 -0.996 -0.553 19.7 -34.3 -16.8
C 0.655 -0.715 -2.047 -78.9 34.1 47.4
C -0.528 0.009 -2.100 24.1 -6.3 -108.9
C -0.932 -0.356 -0.740 -38.9 33.8 30.7
H 0.881 1.793 2.006 16.8 22.7 -9.3
H 0.181 1.104 3.387 -1.3 -5.9 2.0
H 0.692 1.236 -0.117 -20.1 -22.8 -3.5
H 0.552 -1.933 -0.022 -0.5 12.5 -0.2
H 1.460 -0.906 -2.657 37.7 -2.9 -28.1
H -0.949 0.618 -3.026 14.4 -27.4 56.4
H -1.930 -0.573 -0.322 20.2 -2.1 -8.6

Bond to hydrogen, length, relaxed length, force on H away from its neighbour:
N1–H9 0.977 1.001 29.5
N1–H10 1.001 1.004 2.2
C4–H11 1.123 1.084 -28.5
C5–H12 1.091 1.077 -10.9
C6–H13 1.028 1.081 46.7
C7–H14 1.186 1.080 -63.2
C8–H15 1.104 1.077 -21.1